# Bond lengths and angles (calculated, gas phase, atoms numbered as in the SMILES, hydrogens last)

## C[C@H](c1ccccc1)c1cnsn1

| bond | length (Å) |
| --- | --- |
| C1-C2 | 1.526 |
| C2-C3 | 1.516 |
| C3:C4 | 1.392 |
| C4:C5 | 1.392 |
| C5:C6 | 1.389 |
| C6:C7 | 1.392 |
| C7:C8 | 1.389 |
| C2-C9 | 1.504 |
| C9:C10 | 1.425 |
| C10:N11 | 1.319 |
| N11:S12 | 1.629 |
| S12:N13 | 1.629 |
| C8:C3 | 1.396 |
| N13:C9 | 1.322 |
| C1-H14 | 1.089 |
| C1-H15 | 1.089 |
| C1-H16 | 1.088 |
| C2-H17 | 1.093 |
| C4-H18 | 1.083 |
| C5-H19 | 1.081 |
| C6-H20 | 1.081 |
| C7-H21 | 1.081 |
| C8-H22 | 1.083 |
| C10-H23 | 1.080 |

| angle | value (degrees) |
| --- | --- |
| C1-C2-C3 | 111.3 |
| C1-C2-C9 | 112.0 |
| C3-C2-C9 | 110.2 |
| C2-C3-C4 | 120.5 |
| C2-C3-C8 | 120.5 |
| C4-C3-C8 | 118.9 |
| C3-C4-C5 | 120.7 |
| C4-C5-C6 | 120.0 |
| C5-C6-C7 | 119.7 |
| C6-C7-C8 | 120.2 |
| C7-C8-C3 | 120.5 |
| C2-C9-C10 | 125.0 |
| C2-C9-N13 | 122.3 |
| C10-C9-N13 | 112.7 |

## O=[N+]([O-])c1nc2ccc(S)cc2[nH]1

| bond | length (Å) |
| --- | --- |
| O1=N2 | 1.230 |
| N2-O3 | 1.212 |
| N2-C4 | 1.448 |
| C4:N5 | 1.295 |
| N5:C6 | 1.384 |
| C6:C7 | 1.397 |
| C7:C8 | 1.379 |
| C8:C9 | 1.414 |
| C9-S10 | 1.763 |
| C9:C11 | 1.387 |
| C11:C12 | 1.392 |
| C12:N13 | 1.375 |
| N13:C4 | 1.360 |
| C12:C6 | 1.407 |
| C7-H14 | 1.080 |
| C8-H15 | 1.081 |
| S10-H16 | 1.336 |
| C11-H17 | 1.081 |
| N13-H18 | 1.005 |

| angle | value (degrees) |
| --- | --- |
| O1-N2-O3 | 126.4 |
| O1-N2-C4 | 115.3 |
| O3-N2-C4 | 118.4 |
| N2-C4-N5 | 125.4 |
| N2-C4-N13 | 118.6 |
| N5-C4-N13 | 116.0 |
| C4-N5-C6 | 103.0 |
| N5-C6-C7 | 129.5 |
| N5-C6-C12 | 110.8 |
| C7-C6-C12 | 119.8 |
| C6-C7-C8 | 117.9 |
| C7-C8-C9 | 121.6 |
| C8-C9-S10 | 121.4 |
| C8-C9-C11 | 121.3 |

## CS[C@H](Cc1ncc2cnncc2n1)[C@H](C)c1nnno1

| bond | length (Å) |
| --- | --- |
| C1-S2 | 1.803 |
| S2-C3 | 1.815 |
| C3-C4 | 1.534 |
| C4-C5 | 1.498 |
| C5:N6 | 1.366 |
| N6:C7 | 1.312 |
| C7:C8 | 1.409 |
| C8:C9 | 1.417 |
| C9:N10 | 1.308 |
| N10:N11 | 1.370 |
| N11:C12 | 1.308 |
| C12:C13 | 1.422 |
| C13:N14 | 1.352 |
| C3-C15 | 1.541 |
| C15-C16 | 1.528 |
| C15-C17 | 1.489 |
| C17:N18 | 1.298 |
| N18:N19 | 1.380 |
| N19:N20 | 1.245 |
| N20:O21 | 1.431 |
| N14:C5 | 1.317 |
| O21:C17 | 1.326 |
| C13:C8 | 1.392 |
| C1-H22 | 1.088 |
| C1-H23 | 1.088 |
| C1-H24 | 1.087 |
| C3-H25 | 1.093 |
| C4-H26 | 1.092 |
| C4-H27 | 1.089 |
| C7-H28 | 1.084 |
| C9-H29 | 1.084 |
| C12-H30 | 1.082 |
| C15-H31 | 1.091 |
| C16-H32 | 1.089 |
| C16-H33 | 1.086 |
| C16-H34 | 1.090 |

| angle | value (degrees) |
| --- | --- |
| C1-S2-C3 | 101.7 |
| S2-C3-C4 | 112.3 |
| S2-C3-C15 | 112.3 |
| C4-C3-C15 | 111.8 |
| C3-C4-C5 | 111.1 |
| C4-C5-N6 | 116.5 |
| C4-C5-N14 | 116.9 |
| N6-C5-N14 | 126.6 |
| C5-N6-C7 | 116.9 |
| N6-C7-C8 | 121.8 |
| C7-C8-C9 | 126.5 |
| C7-C8-C13 | 116.5 |
| C9-C8-C13 | 117.1 |
| C8-C9-N10 | 123.7 |